**Calculated proton affinities (gas phase, 298.15 K, ±1.9 kJ/mol)**

Cn1ccc(C(=O)O)n1:

ion formed: atom; proton affinity (kJ/mol)
Cn1ccc(C(O)=[OH+])n1: O; 865.0
Cn1ccc(C(=O)[OH2+])n1: O; 780.4

Cn1ccc(O)n1:

Cn1ccc(O)[nH+]1: N; 912.1
Cn1ccc([OH2+])n1: O; 743.7

Cn1cccc1CCO:

Cn1cccc1CC[OH2+]: O; 834.5

Cn1cnc(CO)c1:

Cn1c[nH+]c(CO)c1: N; 977.3

Cn1cnnc1O:

Cn1c[nH+]nc1O: N; 939.9
Cn1cn[nH+]c1O: N; 924.4
Cn1cnnc1[OH2+]: O; 659.2

Cn1cnnn1:

Cn1c[nH+]nn1: N; 871.7
Cn1cn[nH+]n1: N; 868.1
Cn1cnn[nH+]1: N; 803.2